**Bond lengths and angles, computed (isolated molecules, atoms numbered as in the SMILES, hydrogens last)**

**C#Cc1noc(CO[C@@H]2CCCN(C)C2)n1**

bond: length (Å)
C1#C2: 1.204
C2-C3: 1.422
C3:N4: 1.310
N4:O5: 1.395
O5:C6: 1.335
C6-C7: 1.497
C7-O8: 1.401
O8-C9: 1.427
C9-C10: 1.513
C10-C11: 1.523
C11-C12: 1.518
C12-N13: 1.455
N13-C14: 1.451
N13-C15: 1.454
C6:N16: 1.295
N16:C3: 1.379
C15-C9: 1.524

angle: value (degrees)
C1-C2-C3: 179.2
C2-C3-N4: 121.8
C2-C3-N16: 123.5
N4-C3-N16: 114.7
C3-N4-O5: 103.1
N4-O5-C6: 106.6
O5-C6-C7: 118.5
O5-C6-N16: 113.9
C7-C6-N16: 127.6
C6-C7-O8: 113.7
C7-O8-C9: 115.0
O8-C9-C10: 106.6
O8-C9-C15: 112.2
C10-C9-C15: 110.3

**C#Cc1noc(Cl)n1**

bond: length (Å)
C1#C2: 1.204
C2-C3: 1.421
C3:N4: 1.311
N4:O5: 1.399
O5:C6: 1.333
C6-Cl7: 1.682
C6:N8: 1.288
N8:C3: 1.380

angle: value (degrees)
C1-C2-C3: 179.1
C2-C3-N4: 121.7
C2-C3-N8: 123.2
N4-C3-N8: 115.1
C3-N4-O5: 103.1
N4-O5-C6: 105.7
O5-C6-Cl7: 117.0
O5-C6-N8: 115.4
Cl7-C6-N8: 127.5
C6-N8-C3: 100.7

**C#Cc1noc(N(N)/C=N/O)n1**

bond: length (Å)
C1#C2: 1.204
C2-C3: 1.423
C3:N4: 1.309
N4:O5: 1.413
O5:C6: 1.329
C6-N7: 1.360
N7-N8: 1.399
N7-C9: 1.386
C9=N10: 1.274
N10-O11: 1.403
C6:N12: 1.301
N12:C3: 1.374

angle: value (degrees)
C1-C2-C3: 179.2
C2-C3-N4: 121.2
C2-C3-N12: 123.1
N4-C3-N12: 115.6
C3-N4-O5: 102.8
N4-O5-C6: 105.6
O5-C6-N7: 118.6
O5-C6-N12: 115.3
N7-C6-N12: 126.1
C6-N7-N8: 118.4
C6-N7-C9: 120.1
N8-N7-C9: 121.4
N7-C9-N10: 118.4
C9-N10-O11: 109.4